## Computed enthalpies of homolysis (gas phase, 298.15 K, some bonds left out, machine-learned potential, ±2 kJ/mol)

### C[Si](C)(C)C(O)Cc1ccccc1

bond	radicals formed	enthalpy of homolysis (kJ/mol)
C-C	C[Si](C)(C)[CH]O + [CH2]c1ccccc1 (benzyl radical)	294
C-Si	C[Si](C)C + O[CH]Cc1ccccc1	347
C-H	C[Si](C)(C)C(O)[CH]c1ccccc1 + [H] (hydrogen atom)	371
C-H	C[Si](C)(C)[C](O)Cc1ccccc1 + [H] (hydrogen atom)	374
C-O	C[Si](C)(C)[CH]Cc1ccccc1 + [OH] (hydroxyl radical)	377
C-Si	[CH3] (methyl radical) + C[Si](C)C(O)Cc1ccccc1	389
O-H	C[Si](C)(C)C([O])Cc1ccccc1 + [H] (hydrogen atom)	397
C-C	[CH2]C(O)[Si](C)(C)C + [c]1ccccc1 (phenyl radical)	425
C-H	C[Si](C)(C)C(O)Cc1c[c]ccc1 + [H] (hydrogen atom)	471
C-H	C[Si](C)(C)C(O)Cc1[c]cccc1 + [H] (hydrogen atom)	472
C-H	C[Si](C)(C)C(O)Cc1cc[c]cc1 + [H] (hydrogen atom)	472

### c1ccc(C2COC(C3CC3)C2)cc1

bond	radicals formed	enthalpy of homolysis (kJ/mol)
C-H	c1ccc([C]2COC(C3CC3)C2)cc1 + [H] (hydrogen atom)	355
C-H	c1ccc(C2CO[C](C3CC3)C2)cc1 + [H] (hydrogen atom)	384
C-H	[CH]1OC(C2CC2)CC1c1ccccc1 + [H] (hydrogen atom)	390
C-C	[CH]1CC(c2ccccc2)CO1 + [CH]1CC1	397
C-H	[CH]1C(c2ccccc2)COC1C1CC1 + [H] (hydrogen atom)	413
C-C	[c]1ccccc1 (phenyl radical) + [CH]1COC(C2CC2)C1	421
C-H	c1ccc(C2COC([C]3CC3)C2)cc1 + [H] (hydrogen atom)	448
C-H	[CH]1CC1C1CC(c2ccccc2)CO1 + [H] (hydrogen atom)	456
C-H	[c]1ccccc1C1COC(C2CC2)C1 + [H] (hydrogen atom)	469
C-H	[c]1cccc(C2COC(C3CC3)C2)c1 + [H] (hydrogen atom)	470
C-H	[c]1ccc(C2COC(C3CC3)C2)cc1 + [H] (hydrogen atom)	472

### NCc1nc(C2CC2)co1

bond	radicals formed	enthalpy of homolysis (kJ/mol)
C-N	[NH2] (amino radical) + [CH2]c1nc(C2CC2)co1	305
C-H	N[CH]c1nc(C2CC2)co1 + [H] (hydrogen atom)	338
C-H	NCc1nc([C]2CC2)co1 + [H] (hydrogen atom)	421
N-H	[NH]Cc1nc(C2CC2)co1 + [H] (hydrogen atom)	422
C-C	[CH2]N + [c]1nc(C2CC2)co1	438
C-H	NCc1nc(C2[CH]C2)co1 + [H] (hydrogen atom)	456
C-C	NCc1n[c]co1 + [CH]1CC1	507
C-H	NCc1nc(C2CC2)[c]o1 + [H] (hydrogen atom)	507

### C=Cc1csc(SC)n1

bond	radicals formed	enthalpy of homolysis (kJ/mol)
C-S	C=Cc1csc([S])n1 + [CH3] (methyl radical)	284
C-S	C=Cc1cs[c]n1 + C[S]	364
C-H	[CH2]Sc1nc(C=C)cs1 + [H] (hydrogen atom)	400
C-H	C=[C]c1csc(SC)n1 + [H] (hydrogen atom)	444
C-H	[CH]=Cc1csc(SC)n1 + [H] (hydrogen atom)	471
C-H	C=Cc1[c]sc(SC)n1 + [H] (hydrogen atom)	496
C-C	[CH]=C (vinyl radical) + CSc1n[c]cs1	502

### CC(=O)OC1CC(=O)N(C)C1

bond	radicals formed	enthalpy of homolysis (kJ/mol)
C-O	CC([O])=O + CN1C[CH]CC1=O	369
C-H	CC(=O)OC1[CH]N(C)C(=O)C1 + [H] (hydrogen atom)	384
C-H	[CH2]N1CC(OC(C)=O)CC1=O + [H] (hydrogen atom)	390
C-N	CC(=O)OC1C[N]C(=O)C1 + [CH3] (methyl radical)	395
C-C	[CH3] (methyl radical) + CN1CC(O[C]=O)CC1=O	397
C-H	CC(=O)OC1[CH]C(=O)N(C)C1 + [H] (hydrogen atom)	407
C-H	[CH2]C(=O)OC1CC(=O)N(C)C1 + [H] (hydrogen atom)	412
C-H	CC(=O)O[C]1CC(=O)N(C)C1 + [H] (hydrogen atom)	414
C-O	C[C]=O (acetyl radical) + CN1CC([O])CC1=O	422

### C=Cc1cc(C(C)C)on1

bond	radicals formed	enthalpy of homolysis (kJ/mol)
C-C	C=Cc1cc([CH]C)on1 + [CH3] (methyl radical)	319
C-H	C=Cc1cc([C](C)C)on1 + [H] (hydrogen atom)	354
C-H	[CH2]C(C)c1cc(C=C)no1 + [H] (hydrogen atom)	430
C-H	C=[C]c1cc(C(C)C)on1 + [H] (hydrogen atom)	451
C-C	C=Cc1c[c]on1 + C[CH]C (isopropyl radical)	460
C-H	[CH]=Cc1cc(C(C)C)on1 + [H] (hydrogen atom)	467
C-H	C=Cc1[c]c(C(C)C)on1 + [H] (hydrogen atom)	506
C-C	[CH]=C (vinyl radical) + CC(C)c1c[c]no1	508

### C=CCNc1cccc(C(=O)O)c1

bond	radicals formed	enthalpy of homolysis (kJ/mol)
C-N	[CH2]C=C (allyl radical) + [NH]c1cccc(C(=O)O)c1	249
C-H	C=C[CH]Nc1cccc(C(=O)O)c1 + [H] (hydrogen atom)	325
N-H	C=CC[N]c1cccc(C(=O)O)c1 + [H] (hydrogen atom)	376
C-C	[CH]=C (vinyl radical) + [CH2]Nc1cccc(C(=O)O)c1	383
C-N	C=CC[NH] + O=C(O)c1c[c]ccc1	425
C-C	C=CCNc1c[c]ccc1 + O=[C]O	448
C-H	C=[C]CNc1cccc(C(=O)O)c1 + [H] (hydrogen atom)	453
O-H	C=CCNc1cccc(C([O])=O)c1 + [H] (hydrogen atom)	456
C-O	C=CCNc1cccc([C]=O)c1 + [OH] (hydroxyl radical)	457
C-H	[CH]=CCNc1cccc(C(=O)O)c1 + [H] (hydrogen atom)	466
C-H	C=CCNc1c[c]cc(C(=O)O)c1 + [H] (hydrogen atom)	471
C-H	C=CCNc1[c]ccc(C(=O)O)c1 + [H] (hydrogen atom)	471
C-H	C=CCNc1[c]c(C(=O)O)ccc1 + [H] (hydrogen atom)	476
C-H	C=CCNc1cc[c]c(C(=O)O)c1 + [H] (hydrogen atom)	480